**Bond dissociation enthalpies, computed (gas phase, 298.15 K, ±0.5 kcal/mol)**

CC(C)c1ncccc1-c1cccs1:

bond	radicals formed	bond dissociation enthalpy (kcal/mol)
C-C	methyl radical, [CH3] + C[CH]c1ncccc1-c1cccs1	76.2
C-C	isopropyl radical, C[CH]C + [c]1ncccc1-c1cccs1	95.1
C-C	CC(C)c1[c]cccn1 + [c]1cccs1	121.2
C-H	[CH2]C(C)c1ncccc1-c1cccs1 + hydrogen atom, [H]	102.3
C-H	C[C](C)c1ncccc1-c1cccs1 + hydrogen atom, [H]	88.6
C-H	CC(C)c1n[c]ccc1-c1cccs1 + hydrogen atom, [H]	106.8
C-H	CC(C)c1nc[c]cc1-c1cccs1 + hydrogen atom, [H]	113.2
C-H	CC(C)c1ncc[c]c1-c1cccs1 + hydrogen atom, [H]	112.5
C-H	CC(C)c1ncccc1-c1[c]ccs1 + hydrogen atom, [H]	114.6
C-H	CC(C)c1ncccc1-c1c[c]cs1 + hydrogen atom, [H]	115.3
C-H	CC(C)c1ncccc1-c1cc[c]s1 + hydrogen atom, [H]	117.4

CC(C)c1ncccc1Br:

bond	radicals formed	bond dissociation enthalpy (kcal/mol)
C-C	methyl radical, [CH3] + C[CH]c1ncccc1Br	76.9
C-C	isopropyl radical, C[CH]C + Brc1[c]nccc1	98.8
C-Br	CC(C)c1[c]cccn1 + bromine atom, [Br]	81.1
C-H	[CH2]C(C)c1ncccc1Br + hydrogen atom, [H]	102.6
C-H	C[C](C)c1ncccc1Br + hydrogen atom, [H]	91.1
C-H	CC(C)c1n[c]ccc1Br + hydrogen atom, [H]	107.4
C-H	CC(C)c1nc[c]cc1Br + hydrogen atom, [H]	113.3
C-H	CC(C)c1ncc[c]c1Br + hydrogen atom, [H]	113.0

CC(C)c1ncccc1C(=O)O:

bond	radicals formed	bond dissociation enthalpy (kcal/mol)
C-C	methyl radical, [CH3] + C[CH]c1ncccc1C(=O)O	76.3
C-C	isopropyl radical, C[CH]C + O=C(O)c1[c]nccc1	96.1
C-C	CC(C)c1[c]cccn1 + O=[C]O	103.3
C-O	CC(C)c1ncccc1[C]=O + hydroxyl radical, [OH]	107.1
C-H	[CH2]C(C)c1ncccc1C(=O)O + hydrogen atom, [H]	102.0
C-H	C[C](C)c1ncccc1C(=O)O + hydrogen atom, [H]	89.0
C-H	CC(C)c1n[c]ccc1C(=O)O + hydrogen atom, [H]	106.7
C-H	CC(C)c1nc[c]cc1C(=O)O + hydrogen atom, [H]	113.8
C-H	CC(C)c1ncc[c]c1C(=O)O + hydrogen atom, [H]	112.7
O-H	CC(C)c1ncccc1C([O])=O + hydrogen atom, [H]	108.4

CC(C)c1ncccc1CCO:

bond	radicals formed	bond dissociation enthalpy (kcal/mol)
C-C	methyl radical, [CH3] + C[CH]c1ncccc1CCO	76.8
C-C	isopropyl radical, C[CH]C + OCCc1[c]nccc1	96.3
C-C	CC(C)c1[c]cccn1 + [CH2]CO	102.8
C-C	[CH2]c1cccnc1C(C)C + [CH2]O	75.6
C-O	[CH2]Cc1cccnc1C(C)C + hydroxyl radical, [OH]	94.9
C-H	[CH2]C(C)c1ncccc1CCO + hydrogen atom, [H]	102.1
C-H	C[C](C)c1ncccc1CCO + hydrogen atom, [H]	91.9
C-H	CC(C)c1n[c]ccc1CCO + hydrogen atom, [H]	107.0
C-H	CC(C)c1nc[c]cc1CCO + hydrogen atom, [H]	113.3
C-H	CC(C)c1ncc[c]c1CCO + hydrogen atom, [H]	111.8
C-H	CC(C)c1ncccc1[CH]CO + hydrogen atom, [H]	90.1
C-H	CC(C)c1ncccc1C[CH]O + hydrogen atom, [H]	95.1
O-H	CC(C)c1ncccc1CC[O] + hydrogen atom, [H]	105.6

CC(C)c1ncccc1S(C)(=O)=O:

bond	radicals formed	bond dissociation enthalpy (kcal/mol)
C-C	methyl radical, [CH3] + C[CH]c1ncccc1S(C)(=O)=O	76.9
C-C	isopropyl radical, C[CH]C + CS(=O)(=O)c1[c]nccc1	98.1
C-S	CC(C)c1[c]cccn1 + C[S](=O)=O	80.6
C-S	CC(C)c1ncccc1[S](=O)=O + methyl radical, [CH3]	71.8
C-H	[CH2]C(C)c1ncccc1S(C)(=O)=O + hydrogen atom, [H]	102.0
C-H	C[C](C)c1ncccc1S(C)(=O)=O + hydrogen atom, [H]	92.9
C-H	CC(C)c1n[c]ccc1S(C)(=O)=O + hydrogen atom, [H]	107.1
C-H	CC(C)c1nc[c]cc1S(C)(=O)=O + hydrogen atom, [H]	114.0
C-H	CC(C)c1ncc[c]c1S(C)(=O)=O + hydrogen atom, [H]	113.6
C-H	[CH2]S(=O)(=O)c1cccnc1C(C)C + hydrogen atom, [H]	104.1

3-ethylpyridine, CCc1cccnc1:

bond	radicals formed	bond dissociation enthalpy (kcal/mol)
C-C	methyl radical, [CH3] + [CH2]c1cccnc1	77.8
C-C	ethyl radical, [CH2]C + [c]1cccnc1	102.8
C-H	[CH2]Cc1cccnc1 + hydrogen atom, [H]	101.7
C-H	C[CH]c1cccnc1 + hydrogen atom, [H]	87.4
C-H	CCc1[c]ccnc1 + hydrogen atom, [H]	111.7
C-H	CCc1c[c]cnc1 + hydrogen atom, [H]	112.9
C-H	CCc1cc[c]nc1 + hydrogen atom, [H]	107.4
C-H	CCc1[c]nccc1 + hydrogen atom, [H]	106.8